Distorted molecules, computed positions (pm) and forces (nN, ±0.014). Atoms in the order of the SMILES, hydrogens last

# O=C(COC(F)(F)F)SCc1ccco1

Energy above the relaxed shape: 44 zJ

22
positions, forces
O -84.6 102.0 119.4 2.103 -1.845 0.457
C 6.8 19.0 123.7 -3.484 1.786 -1.990
C 121.0 39.3 214.9 1.915 1.700 -0.054
O 212.5 -70.0 215.6 -0.343 -0.616 0.259
C 200.5 -151.1 323.1 -1.096 0.710 0.016
F 277.3 -255.7 308.4 0.048 -0.317 -0.387
F 73.0 -190.9 344.1 0.845 -0.021 -0.470
F 236.6 -87.0 433.1 0.360 0.266 0.986
S 14.8 -119.0 15.0 0.856 -0.235 0.755
C -134.5 -89.7 -78.0 -2.636 0.046 -0.134
C -117.7 8.6 -189.8 -0.513 -1.856 1.780
C -145.5 141.2 -200.6 0.723 -1.185 -0.365
C -102.5 175.2 -332.0 -0.140 0.605 -0.631
C -55.9 61.5 -390.0 -0.779 0.381 2.553
O -63.4 -45.6 -302.7 -0.440 2.661 -0.398
H 178.1 128.6 179.4 -0.684 -1.202 0.233
H 81.6 66.3 311.9 0.099 -0.377 0.616
H -165.2 -190.3 -116.3 0.489 1.364 0.270
H -216.0 -54.2 -9.3 1.483 -0.506 -0.860
H -185.0 205.7 -124.6 -0.115 -0.068 0.175
H -109.3 275.2 -373.8 0.247 -0.689 -0.240
H -12.0 42.0 -481.3 1.060 -0.601 -2.570

Bond to hydrogen, length, relaxed length, force on H away from its neighbour:
C3–H16 111.8 108.7 -1.384
C3–H17 108.1 108.9 0.422
C10–H18 111.9 108.9 -1.452
C10–H19 112.3 108.6 -1.762
C12–H20 107.2 107.5 0.126
C13–H21 108.6 107.5 -0.558
C14–H22 103.2 107.4 2.839

# COc1ccc(CC(=O)/N=C/C#N)cc1

Energy above the relaxed shape: 568 zJ

25
positions, forces
C 226.2 -282.3 176.1 0.019 0.014 0.008
O 87.1 -255.8 180.0 -0.005 0.077 -0.047
C 46.3 -134.4 135.8 0.003 -0.086 0.053
C 131.2 -35.4 87.4 -0.006 0.025 -0.065
C 77.5 86.1 44.6 0.049 -0.107 -0.019
C -59.0 110.8 49.9 0.838 -0.641 1.011
C -117.9 239.6 -2.0 5.487 1.920 6.926
C -152.3 211.9 -128.2 -23.751 0.280 -5.068
O -307.4 211.0 -148.8 10.970 -0.010 1.460
N -98.6 187.4 -240.3 5.678 -1.042 -2.959
C -75.6 66.7 -271.6 0.966 -1.313 -1.552
C 15.2 36.7 -379.7 -0.975 0.128 -0.373
N 88.1 7.2 -464.6 0.208 -0.048 0.018
C -142.9 10.0 98.8 -0.224 0.131 -0.067
C -91.5 -111.0 141.3 0.052 0.063 -0.007
H 264.3 -277.6 74.0 -0.008 -0.002 0.001
H 281.2 -211.9 238.9 -0.003 -0.015 -0.008
H 238.6 -382.8 214.8 -0.010 0.003 0.003
H 237.8 -50.8 82.3 0.014 0.014 0.000
H 144.2 162.4 6.7 0.050 0.034 0.013
H -192.0 280.3 66.4 -0.547 -0.180 -1.120
H -39.3 313.2 -18.3 0.947 0.465 1.428
H -120.2 -19.0 -221.3 0.229 0.248 0.435
H -249.8 27.1 103.1 0.029 0.020 -0.073
H -155.6 -189.1 179.6 -0.007 0.025 -0.002

Bond to hydrogen, length, relaxed length, force on H away from its neighbour:
C1–H16 109.1 109.1 -0.004
C1–H17 109.2 109.2 -0.016
C1–H18 108.4 108.4 -0.003
C4–H19 107.8 107.8 0.012
C5–H20 108.2 108.2 0.050
C7–H21 108.7 108.7 -0.399
C7–H22 108.9 108.9 0.784
C11–H23 108.9 108.9 -0.088
C14–H24 108.3 108.3 -0.028
C15–H25 108.1 108.1 -0.015

# NCCC[C@@H](Br)CCO

Energy above the relaxed shape: 157 zJ

23
positions, forces
N -31.5 -52.7 -260.4 -4.326 3.582 -1.843
C -65.0 -161.2 -177.2 -0.903 -3.051 1.682
C 53.8 -187.0 -91.9 3.896 -2.513 4.590
C 106.8 -64.6 -5.0 0.205 -4.444 0.059
C 4.6 -2.1 82.0 -3.228 4.090 -4.291
Br -72.9 -120.1 207.7 -0.240 -0.772 1.056
C 58.9 125.9 141.6 -1.370 -1.819 5.010
C -47.6 209.6 214.0 -0.856 0.794 -3.311
O -151.6 263.3 123.7 -0.622 -3.558 4.514
H 37.2 -83.4 -323.0 1.761 -0.339 -1.905
H -115.4 -22.5 -317.2 2.395 -0.714 1.250
H -144.6 -135.0 -103.9 -0.007 -0.359 -1.589
H -87.4 -259.0 -233.1 -0.322 1.999 1.326
H 33.8 -270.3 -13.3 0.071 1.870 -2.289
H 142.5 -226.7 -149.1 -1.386 0.752 0.388
H 151.2 6.9 -68.1 0.339 1.775 -1.368
H 188.6 -97.9 62.0 -0.438 -0.401 -0.667
H -84.0 34.0 14.3 2.194 -1.344 1.950
H 135.0 97.3 218.5 -0.622 0.474 -0.718
H 108.5 184.2 70.4 1.013 1.283 -2.183
H -0.5 291.1 263.1 0.743 1.307 0.767
H -102.8 154.7 285.9 -0.549 -1.074 0.879
H -111.1 310.7 57.2 2.254 2.461 -3.311

Bond to hydrogen, length, relaxed length, force on H away from its neighbour:
N1–H10 97.9 101.2 2.561
N1–H11 105.7 101.2 -2.776
C2–H12 111.3 109.2 -1.126
C2–H13 114.9 109.5 -2.285
C3–H14 116.3 109.1 -2.900
C3–H15 112.8 109.4 -1.552
C4–H16 105.2 109.4 2.170
C4–H17 110.9 109.2 -0.606
C5–H18 117.2 108.6 -3.199
C7–H19 111.9 109.3 -1.038
C7–H20 104.5 109.7 2.683
C8–H21 106.2 109.3 1.688
C8–H22 106.0 108.8 1.439
O9–H23 91.2 96.1 4.697

# C=CC[C@@H]1C(=O)NC(=O)[C@H]1O

Energy above the relaxed shape: 219 zJ

20
positions, forces
C 258.3 -14.0 -109.3 0.923 0.198 -6.469
C 202.7 25.1 -0.9 -4.529 2.429 3.596
C 95.5 135.3 5.9 -0.811 -6.960 -0.690
C -42.7 74.7 42.9 -1.777 -1.595 -4.242
C -57.2 -7.6 171.7 -1.737 0.939 -9.972
O -0.7 18.8 268.5 2.541 -0.027 7.373
N -145.2 -112.1 139.3 1.095 -2.433 9.500
C -187.8 -125.3 16.1 -1.092 0.485 -6.014
O -274.0 -200.1 -27.2 0.763 0.597 0.797
C -108.5 -24.8 -74.5 3.631 -1.028 6.243
O -187.6 42.6 -159.7 -4.050 -1.733 -3.832
H 236.5 28.3 -210.5 0.123 0.133 1.795
H 326.2 -93.0 -117.3 1.515 -1.918 0.520
H 211.5 -29.2 91.3 0.919 -0.191 0.600
H 88.8 182.6 -87.3 -0.305 1.457 -1.960
H 120.4 197.2 81.2 1.415 4.006 3.761
H -115.8 155.5 47.5 -0.105 0.198 0.292
H -168.5 -177.3 220.5 0.059 1.638 -2.932
H -21.5 -84.4 -115.9 -1.467 1.024 -0.157
H -254.9 -24.7 -200.3 2.887 2.782 1.795

Bond to hydrogen, length, relaxed length, force on H away from its neighbour:
C1–H12 111.8 108.2 -1.598
C1–H13 104.5 108.1 2.395
C2–H14 107.4 108.4 0.687
C3–H15 104.7 109.1 2.422
C3–H16 100.6 109.1 5.630
C4–H17 109.1 109.4 0.229
N7–H18 106.7 100.8 -3.245
C10–H19 113.3 109.7 -1.608
O11–H20 103.5 96.3 -4.391

# C#CCC[C@@H](C=O)[C@H]1CO1

Energy above the relaxed shape: 583 zJ

20
positions, forces
C 218.0 -148.2 -150.0 2.117 -0.074 -3.393
C 150.4 -147.5 -50.9 0.699 0.233 -2.210
C 52.3 -151.6 50.3 4.253 -3.252 6.012
C -80.1 -112.0 17.0 -4.327 -3.260 -0.348
C -65.6 16.8 -32.9 -10.059 10.358 -0.744
C -219.4 78.8 -53.1 -1.717 -0.454 -7.091
O -320.1 9.7 -70.2 2.726 0.929 2.231
C -25.5 117.4 65.4 -0.634 3.394 4.364
C 108.0 168.9 57.4 0.601 5.993 14.768
O 9.5 257.9 27.1 -2.144 -0.275 -4.764
H 275.7 -151.7 -245.1 -1.233 0.141 2.583
H 43.8 -252.1 78.8 0.467 -2.988 0.864
H 95.7 -108.6 143.3 -0.907 0.519 -0.868
H -152.2 -107.7 101.6 1.111 -0.769 -0.527
H -122.9 -179.6 -60.7 0.268 0.725 0.980
H -20.4 38.5 -123.7 1.701 -0.281 -2.829
H -232.6 187.3 -101.9 1.383 -2.356 2.797
H -97.0 145.4 152.5 2.681 -2.741 -1.445
H 180.0 140.0 -1.6 5.068 -2.656 -6.228
H 163.9 217.2 163.0 -2.056 -3.186 -4.153

Bond to hydrogen, length, relaxed length, force on H away from its neighbour:
C1–H11 111.3 106.1 -2.851
C3–H12 104.8 109.0 3.062
C3–H13 111.3 109.1 -0.879
C4–H14 111.2 109.1 -1.151
C4–H15 111.5 108.8 -1.225
C5–H16 103.7 109.5 3.159
C6–H17 119.7 110.2 -3.428
C8–H18 116.1 108.7 -3.396
C9–H19 97.5 108.3 8.301
C9–H20 128.9 108.2 -5.489

# CS(=O)(=O)[C@@H](Cl)CCC(F)F

Energy above the relaxed shape: 1152 zJ

20
positions, forces
C 30.7 319.0 14.4 8.436 1.410 -3.931
S 106.4 175.6 -54.7 -29.449 5.808 -27.204
O 110.9 184.2 -210.3 0.220 0.650 8.663
O 200.7 128.6 12.6 28.808 -10.874 18.999
C -25.5 26.1 -14.3 0.056 9.892 2.162
Cl -178.3 78.1 -82.3 -1.633 0.787 0.609
C 10.3 -95.6 -74.0 15.338 7.129 -3.438
C -52.9 -198.9 -23.3 -15.237 -16.299 -2.851
C -49.1 -262.4 112.6 15.421 9.338 -8.597
F -85.4 -165.9 181.3 -4.952 8.125 10.740
F -108.3 -363.6 131.9 -8.432 -12.577 1.859
H 117.7 395.6 -10.3 -3.300 -1.708 1.027
H 31.4 293.8 113.3 -1.275 -0.016 4.339
H -51.9 329.9 -44.6 -3.896 1.310 -1.272
H -15.1 33.0 98.4 -1.307 -0.511 -2.124
H 21.5 -85.0 -184.0 -0.776 -0.481 1.049
H 127.8 -94.9 -35.7 -3.245 -0.987 -1.626
H -49.2 -289.9 -85.3 1.201 0.336 -0.866
H -179.3 -183.3 -53.2 4.764 -0.343 2.121
H 61.8 -272.9 131.3 -0.737 -0.992 0.339

Bond to hydrogen, length, relaxed length, force on H away from its neighbour:
C1–H12 118.5 108.7 -3.740
C1–H13 102.1 108.7 4.200
C1–H14 102.1 108.5 4.027
C5–H15 113.4 108.7 -2.262
C7–H16 111.1 108.9 -1.163
C7–H17 123.6 109.3 -3.595
C8–H18 110.2 108.9 0.250
C8–H19 130.8 109.0 -5.129
C9–H20 113.0 109.0 -0.575

# CC(=O)CC[C@@](O)(C#N)S(C)(=O)=O

Energy above the relaxed shape: 1606 zJ

24
positions, forces
C 161.9 281.6 31.0 5.521 9.936 -7.111
C 89.2 182.9 99.1 -3.207 -9.254 -4.038
O 148.7 87.2 139.4 5.075 -1.681 5.542
C -50.1 132.1 51.0 1.879 17.328 6.184
C -129.7 42.2 118.8 8.094 -8.835 -5.208
C -51.9 -108.6 59.9 -15.536 2.863 -4.331
O 53.6 -134.1 114.9 -15.686 -38.134 -14.414
C -181.0 -207.3 72.4 -4.226 -8.937 3.099
N -265.0 -299.1 93.4 8.318 9.692 -2.384
S -23.9 -102.8 -128.6 -9.581 2.467 3.385
C 19.9 -261.8 -166.3 -8.528 -3.881 -5.344
O 84.5 -18.9 -130.1 8.309 3.932 -1.616
O -144.1 -46.3 -190.0 1.560 -3.082 0.305
H 183.5 254.3 -86.8 -2.282 0.230 4.353
H 109.7 391.9 24.0 2.182 -4.310 0.490
H 280.0 293.1 51.5 -4.747 -0.447 1.010
H -89.6 235.5 100.7 -0.961 -1.355 -1.825
H -49.8 166.6 -44.3 -1.350 -0.423 -5.115
H -130.6 40.6 218.1 0.329 -0.187 6.339
H -214.4 24.3 75.5 -8.457 -0.320 -3.380
H 94.6 -83.1 147.3 24.721 32.598 19.852
H 96.3 -293.7 -110.3 4.662 -1.667 3.216
H 33.1 -273.1 -274.3 1.041 0.793 0.204
H -74.1 -334.5 -157.3 2.871 2.673 0.787

Bond to hydrogen, length, relaxed length, force on H away from its neighbour:
C1–H14 122.8 109.2 -4.627
C1–H15 122.2 108.8 -4.849
C1–H16 120.4 108.6 -4.526
C4–H17 121.3 109.5 -1.589
C4–H18 101.4 108.9 4.662
C5–H19 99.3 109.0 6.338
C5–H20 96.8 108.8 8.971
O7–H21 73.0 97.8 45.458
C11–H22 100.0 108.7 5.897
C11–H23 109.4 108.7 -0.158
C11–H24 119.2 108.6 -3.836

# C=C(/C=C/c1ccc([N+](=O)[O-])cc1)CF

Energy above the relaxed shape: 425 zJ

25
positions, forces
C 410.5 -123.5 15.9 -2.618 1.500 0.127
C 278.7 -152.9 -17.3 4.926 3.627 0.973
C 176.0 -46.8 7.5 -4.200 -10.111 -4.914
C 44.2 -69.9 -29.5 5.119 0.425 -0.201
C -60.5 20.1 -11.5 -3.129 4.230 6.286
C -54.7 126.2 90.0 -3.659 -1.641 -5.414
C -160.4 215.1 109.9 4.934 0.070 2.914
C -275.6 196.3 48.5 -5.463 -5.296 -5.993
N -390.3 280.4 74.7 -5.754 -5.748 -7.690
O -504.6 256.5 8.2 6.029 1.049 3.345
O -375.3 364.0 152.4 -0.016 6.130 5.275
C -296.0 83.5 -42.3 3.465 2.074 3.718
C -188.8 -7.2 -58.2 -1.946 3.789 -1.103
C 257.8 -280.0 -93.7 -13.854 6.111 7.888
F 205.7 -252.7 -210.4 -1.858 1.143 -5.845
H 489.9 -191.2 -11.9 0.122 -0.019 0.237
H 438.1 -25.6 64.8 -0.554 -2.155 -0.834
H 198.3 33.8 59.4 2.270 5.841 3.617
H 16.6 -152.0 -89.9 0.315 -1.727 -0.689
H 31.7 148.5 137.8 4.152 0.549 2.256
H -145.8 294.1 181.9 -0.267 0.183 -0.023
H -391.4 75.6 -86.5 -1.171 -0.592 -0.738
H -203.1 -81.2 -130.5 -0.192 -2.230 -1.276
H 171.0 -331.8 -35.2 2.643 0.142 -1.156
H 332.7 -334.6 -105.0 10.706 -7.341 -0.763

Bond to hydrogen, length, relaxed length, force on H away from its neighbour:
C1–H16 108.0 108.0 0.041
C1–H17 112.9 108.1 -2.366
C3–H18 98.4 108.4 7.205
C4–H19 105.6 108.3 1.655
C6–H20 101.2 108.0 4.730
C7–H21 107.9 107.8 0.083
C12–H22 105.4 107.8 1.413
C13–H23 104.4 108.1 2.490
C14–H24 116.8 109.0 -2.606
C14–H25 93.4 108.8 12.973